**Vibrations (computed, gas phase, harmonic)**

**C=C[C@H](N/C=C/Cc1ccccc1)SC, C13H17NS**

Harmonic vibrations (cm^-1): 20, 26, 42, 46, 75, 94, 115, 159, 181, 194, 220, 259, 282, 335, 341, 389, 410, 456, 483, 511, 540, 604, 629, 680, 698, 711, 738, 769, 779, 800, 824, 859, 930, 939, 953, 957, 973, 978, 986, 987, 1004, 1009, 1019, 1022, 1049, 1055, 1099, 1171, 1177, 1198, 1202, 1228, 1232, 1244, 1275, 1325, 1333, 1334, 1345, 1351, 1362, 1380, 1453, 1475, 1487, 1492, 1495, 1497, 1534, 1633, 1654, 1685, 1729, 3018, 3035, 3051, 3053, 3120, 3129, 3144, 3156, 3170, 3172, 3179, 3180, 3185, 3195, 3206, 3247, 3548
Zero-point energy: 708 kJ/mol
Entropy at 298.15 K (vibrations below 60 cm^-1 counted as 60): 535.5 J/(mol K)
Rotational constants (GHz): 0.950, 0.255, 0.246

**C=C[C@H](N/C=C/Cc1ccccc1)[N+](=O)[O-], C12H14N2O2**

Harmonic vibrations (cm^-1): 25, 27, 30, 60, 84, 99, 132, 175, 199, 222, 258, 284, 320, 360, 376, 412, 434, 484, 557, 566, 602, 622, 627, 690, 700, 712, 753, 786, 799, 839, 862, 873, 911, 941, 964, 966, 991, 1006, 1007, 1018, 1024, 1038, 1050, 1101, 1110, 1158, 1172, 1200, 1209, 1220, 1266, 1288, 1302, 1321, 1334, 1344, 1362, 1370, 1384, 1392, 1454, 1479, 1489, 1532, 1535, 1623, 1632, 1653, 1696, 1731, 3023, 3063, 3104, 3158, 3161, 3167, 3174, 3182, 3185, 3187, 3194, 3206, 3256, 3593
Zero-point energy: 639 kJ/mol
Entropy at 298.15 K (vibrations below 60 cm^-1 counted as 60): 521.3 J/(mol K)
Rotational constants (GHz): 1.235, 0.252, 0.225

**C=C[C@H](N/C=C\Cl)C(=C)C, C8H12ClN**

Harmonic vibrations (cm^-1): 40, 52, 74, 95, 111, 182, 208, 227, 294, 324, 386, 471, 483, 550, 563, 618, 654, 694, 719, 742, 799, 854, 915, 921, 947, 966, 1006, 1020, 1040, 1053, 1076, 1144, 1196, 1268, 1282, 1315, 1323, 1334, 1365, 1414, 1453, 1455, 1476, 1489, 1503, 1689, 1700, 1705, 3023, 3029, 3090, 3131, 3139, 3154, 3166, 3188, 3228, 3247, 3265, 3552
Zero-point energy: 481 kJ/mol
Entropy at 298.15 K (vibrations below 60 cm^-1 counted as 60): 448.9 J/(mol K)
Rotational constants (GHz): 1.502, 0.695, 0.586

**C=C[C@H](N/C=C/Cl)C(C)=O, C7H10ClNO**

Harmonic vibrations (cm^-1): 54, 73, 93, 110, 145, 161, 227, 237, 284, 295, 366, 409, 512, 533, 590, 597, 644, 693, 743, 835, 914, 939, 948, 960, 978, 1019, 1040, 1053, 1140, 1207, 1254, 1273, 1296, 1322, 1337, 1365, 1400, 1438, 1476, 1486, 1509, 1688, 1695, 1778, 2923, 3050, 3123, 3154, 3166, 3169, 3198, 3235, 3254, 3580
Zero-point energy: 418 kJ/mol
Entropy at 298.15 K (vibrations below 60 cm^-1 counted as 60): 442.4 J/(mol K)
Rotational constants (GHz): 2.228, 0.511, 0.464

**C=C[C@H](N/C=C\Cl)C(C)=O, C7H10ClNO**

Harmonic vibrations (cm^-1): 36, 51, 70, 84, 107, 120, 194, 229, 309, 346, 369, 421, 484, 570, 595, 604, 661, 676, 699, 799, 871, 912, 948, 952, 972, 1020, 1039, 1130, 1147, 1189, 1220, 1283, 1303, 1312, 1327, 1368, 1399, 1455, 1469, 1478, 1486, 1683, 1705, 1781, 3022, 3047, 3121, 3141, 3159, 3168, 3188, 3238, 3262, 3565
Zero-point energy: 417 kJ/mol
Entropy at 298.15 K (vibrations below 60 cm^-1 counted as 60): 453.1 J/(mol K)
Rotational constants (GHz): 1.822, 0.596, 0.482